Enthalpies of isomers (calculated, gas phase, 298.15 K):

C13H12N6O2S (±0.3 kcal/mol)

{"isomer": "Nc1cc[nH]c1NC(=O)Nc1c(/C=N\\O)cnc2sccc12", "relative_enthalpy_kcal_per_mol": 3.3}
{"isomer": "Nc1cc[nH]c1NC(=O)Nc1c(/C=N/O)cnc2sccc12", "relative_enthalpy_kcal_per_mol": 0.0}

C9H16F3N (±0.6 kcal/mol)

{"isomer": "CCN(CC(F)(F)F)C1CCCC1", "relative_enthalpy_kcal_per_mol": 13.2}
{"isomer": "CC(C)(C)[C@H]1CCN(C(F)(F)F)C1", "relative_enthalpy_kcal_per_mol": 0.0}

C17H24FO2PS (±0.3 kcal/mol)

{"isomer": "C#COC[C@H]1CC[C@@H](CC)[C@H](Sc2cocc2P(C)C)[C@H]1F", "relative_enthalpy_kcal_per_mol": 2.4}
{"isomer": "C#COC[C@H]1CC[C@H](CC)[C@H](Sc2cocc2P(C)C)[C@H]1F", "relative_enthalpy_kcal_per_mol": 0.9}
{"isomer": "C#COC[C@H]1CC[C@H](CC)[C@H](Sc2cocc2P(C)C)[C@@H]1F", "relative_enthalpy_kcal_per_mol": 0.5}
{"isomer": "C#COC[C@H]1CC[C@H](CC)[C@@H](Sc2cocc2P(C)C)[C@H]1F", "relative_enthalpy_kcal_per_mol": 0.0}

C10H19ClN2O (±0.2 kcal/mol)

{"isomer": "CC(C)(C)/C(=N/O)[C@H]1CCNC[C@H]1Cl", "relative_enthalpy_kcal_per_mol": 2.5}
{"isomer": "CC(C)(C)/C(=N\\O)[C@H]1CCNC[C@H]1Cl", "relative_enthalpy_kcal_per_mol": 1.6}
{"isomer": "CC(C)(C)/C(=N/O)[C@H]1CCNC[C@@H]1Cl", "relative_enthalpy_kcal_per_mol": 1.4}
{"isomer": "CC(C)(C)/C(=N\\O)[C@H]1CCNC[C@@H]1Cl", "relative_enthalpy_kcal_per_mol": 0.0}

C8H12NOP (±0.2 kcal/mol)

{"isomer": "CC#C/C=N\\C(=O)CP(C)C", "relative_enthalpy_kcal_per_mol": 0.5}
{"isomer": "CC#C/C=N/C(=O)CP(C)C", "relative_enthalpy_kcal_per_mol": 0.0}

C9H12O3S (±0.2 kcal/mol)

{"isomer": "C=C[C@H](S/C=C\\C(C)=O)C(=O)OC", "relative_enthalpy_kcal_per_mol": 2.1}
{"isomer": "C=C[C@H](S/C=C/C(C)=O)C(=O)OC", "relative_enthalpy_kcal_per_mol": 0.0}